**Electron affinities of radicals, computed (isolated molecules, 298.15 K, ±0.5 kcal/mol)**

radical	anion	electron affinity (kcal/mol)
CC1[CH]C(=O)N(C)C1	CC1[CH-]C(=O)N(C)C1	34.7
COc1c(C)ncc2c1C([NH])C2	COc1c(C)ncc2c1C([NH-])C2	37.2
C#CCN(C)C(=O)[CH]C(C)C	C#CCN(C)C(=O)[CH-]C(C)C	39.0
[C]#CN1CCC(C)CC1	[C-]#CN1CCC(C)CC1	44.6
[CH2]C(=O)NN1CCC(Cl)CC1=O	[CH2-]C(=O)NN1CCC(Cl)CC1=O	48.1
CC(=O)Oc1ccc([NH])cn1	CC(=O)Oc1ccc([NH-])cn1	49.1
[CH2]C(=O)Oc1ccc(N)cn1	[CH2-]C(=O)Oc1ccc(N)cn1	49.7
N#Cc1cc([NH])[nH]n1	N#Cc1cc([NH-])[nH]n1	54.2
[O]Cc1ccncc1Cl	[O-]Cc1ccncc1Cl	59.5
CC(=O)[N]N1CCC(Cl)CC1=O	CC(=O)[N-]N1CCC(Cl)CC1=O	64.5
N#CC1=N[N]C(N)=C1	N#Cc1cc(N)[n-]n1	70.3
[C]#CCN(C)C(=O)CC(C)C	[C-]#CCN(C)C(=O)CC(C)C	78.0